**Conformers, computed (gas phase, atoms numbered as in the SMILES, hydrogens last, from a machine-learned potential, ±0.1 kcal/mol)**

C[Si](C)(C)[C@@H]1CC[C@H](/C=C/[C@@H]2N[C@@H]2C(F)F)C1

conformer	shape	ΔE (kcal/mol)
1	C1-Si2-C5-C6 -63°; C7-C8-C9-C10 124°; C9-C10-C11-N12 -12°; N12-C13-C14-F15 -158°	0.00
2	C1-Si2-C5-C6 -65°; C7-C8-C9-C10 3°; C9-C10-C11-N12 -13°; N12-C13-C14-F15 87°	0.83
3	C1-Si2-C5-C6 -65°; C7-C8-C9-C10 4°; C9-C10-C11-N12 129°; N12-C13-C14-F15 -158°	2.17
4	C1-Si2-C5-C6 175°; C7-C8-C9-C10 5°; C9-C10-C11-N12 127°; N12-C13-C14-F15 85°	2.19
5	C1-Si2-C5-C6 -65°; C7-C8-C9-C10 -122°; C9-C10-C11-N12 130°; N12-C13-C14-F15 85°	2.40

C[Si](C)(C)[C@@H]1CC[C@@H](/C=C/c2ccccc2)CS1

conformer	shape	ΔE (kcal/mol)
1	C1-Si2-C5-C6 -178°; C7-C8-C9-C10 -118°; C9-C10-C11-C12 14°; Si2 on C5 equatorial; C9 on C8 equatorial	0.00
2	C1-Si2-C5-C6 -179°; C7-C8-C9-C10 123°; C9-C10-C11-C12 -162°; Si2 on C5 equatorial; C9 on C8 equatorial	0.68
3	C1-Si2-C5-C6 -52°; C7-C8-C9-C10 -116°; C9-C10-C11-C12 167°	4.96
4	C1-Si2-C5-C6 50°; C7-C8-C9-C10 -117°; C9-C10-C11-C12 -12°	5.80
5	C1-Si2-C5-C6 68°; C7-C8-C9-C10 7°; C9-C10-C11-C12 21°	6.42

C[Si](C)(C)[C@@H]1CC[C@@H](/C=N\O)[C@H]2CCOC[C@@H]2O1

conformer	shape	ΔE (kcal/mol)
1	C1-Si2-C5-C6 176°; C7-C8-C9-N10 -80°; C9-N10-O11-H35 -178°; C8 on C12 equatorial; O18 on C17 equatorial	0.00
2	C1-Si2-C5-C6 68°; C7-C8-C9-N10 -160°; C9-N10-O11-H35 177°; C8 on C12 equatorial; O18 on C17 equatorial	0.05

C[Si](C)(C)[C@@H]1CC[C@@H](/C=N/O)C[C@@H]2[C@H]1CC[C@@H]2S(=O)(=O)CNO

conformer	shape	ΔE (kcal/mol)
1	C1-Si2-C5-C6 -68°; C7-C8-C9-N10 123°; C9-N10-O11-H40 -179°; C16-C17-S18-O19 78°; C17-S18-C21-N22 -76°	0.00
2	C1-Si2-C5-C6 -67°; C7-C8-C9-N10 4°; C9-N10-O11-H40 -180°; C16-C17-S18-O19 -33°; C17-S18-C21-N22 -68°	1.92
3	C1-Si2-C5-C6 68°; C7-C8-C9-N10 121°; C9-N10-O11-H40 179°; C16-C17-S18-O19 -84°; C17-S18-C21-N22 -62°	2.48
4	C1-Si2-C5-C6 -50°; C7-C8-C9-N10 6°; C9-N10-O11-H40 180°; C16-C17-S18-O19 50°; C17-S18-C21-N22 -159°; hydrogen bond O23-H···O19 1.94 Å	4.00
5	C1-Si2-C5-C6 174°; C7-C8-C9-N10 -111°; C9-N10-O11-H40 178°; C16-C17-S18-O19 -27°; C17-S18-C21-N22 -53°	4.09

C[Si](C)(C)[C@@H]1CC[C@@H](/C=N\O)C[C@@H]2[C@@H]1CC[C@H]2S(=O)(=O)CNO

conformer	shape	ΔE (kcal/mol)
1	C1-Si2-C5-C6 -159°; C7-C8-C9-N10 -152°; C9-N10-O11-H40 178°; C16-C17-S18-O19 159°; C17-S18-C21-N22 78°	0.00
2	C1-Si2-C5-C6 -31°; C7-C8-C9-N10 -153°; C9-N10-O11-H40 178°; C16-C17-S18-O19 42°; C17-S18-C21-N22 -66°	1.32
3	C1-Si2-C5-C6 -162°; C7-C8-C9-N10 60°; C9-N10-O11-H40 -180°; C16-C17-S18-O19 65°; C17-S18-C21-N22 68°; hydrogen bond O23-H···O20 2.14 Å	1.39
4	C1-Si2-C5-C6 81°; C7-C8-C9-N10 -78°; C9-N10-O11-H40 -177°; C16-C17-S18-O19 46°; C17-S18-C21-N22 164°; hydrogen bond O23-H···O19 1.98 Å	2.88
5	C1-Si2-C5-C6 89°; C7-C8-C9-N10 -152°; C9-N10-O11-H40 180°; C16-C17-S18-O19 -68°; C17-S18-C21-N22 93°	2.92

C[Si](C)(C)[C@@H]1CC[C@H](/C=N/O)C[C@@H]2[C@@H]1CC[C@H]2S(=O)(=O)CNO

conformer	shape	ΔE (kcal/mol)
1	C1-Si2-C5-C6 -178°; C7-C8-C9-N10 130°; C9-N10-O11-H40 177°; C16-C17-S18-O19 -62°; C17-S18-C21-N22 78°	0.00
2	C1-Si2-C5-C6 -60°; C7-C8-C9-N10 3°; C9-N10-O11-H40 177°; C16-C17-S18-O19 48°; C17-S18-C21-N22 -66°	1.08
3	C1-Si2-C5-C6 58°; C7-C8-C9-N10 -3°; C9-N10-O11-H40 -177°; C16-C17-S18-O19 -178°; C17-S18-C21-N22 -68°	1.10
4	C1-Si2-C5-C6 -180°; C7-C8-C9-N10 124°; C9-N10-O11-H40 180°; C16-C17-S18-O19 61°; C17-S18-C21-N22 170°; hydrogen bond O23-H···O20 1.99 Å	2.74
5	C1-Si2-C5-C6 -158°; C7-C8-C9-N10 118°; C9-N10-O11-H40 180°; C16-C17-S18-O19 175°; C17-S18-C21-N22 76°	3.66